Conformers, computed (isolated molecules, atoms numbered as in the SMILES, hydrogens last, from a machine-learned potential, ±0.1 kcal/mol):

**C=CCN(C/C=N/O)[C@@H](C)[C@](CO)(c1ccc(N)cc1)[C@H](S)NO**

conformer: shape | ΔE (kcal/mol)
1: C1-C2-C3-N4 -101°; C2-C3-N4-C5 -65°; C3-N4-C5-C6 89°; N4-C5-C6-N7 -132°; C6-N7-O8-H33 -179°; hydrogen bond N23-H···N4 2.18 Å | 0.00
2: C1-C2-C3-N4 122°; C2-C3-N4-C5 -63°; C3-N4-C5-C6 101°; N4-C5-C6-N7 116°; C6-N7-O8-H33 -179°; hydrogen bond O13-H···N7 2.03 Å | 0.28
3: C1-C2-C3-N4 124°; C2-C3-N4-C5 -73°; C3-N4-C5-C6 162°; N4-C5-C6-N7 -99°; C6-N7-O8-H33 180°; hydrogen bond N23-H···N4 2.14 Å | 3.02
4: C1-C2-C3-N4 132°; C2-C3-N4-C5 161°; C3-N4-C5-C6 -156°; N4-C5-C6-N7 -113°; C6-N7-O8-H33 -177°; hydrogen bond N23-H···O13 2.09 Å | 3.37
5: C1-C2-C3-N4 115°; C2-C3-N4-C5 -75°; C3-N4-C5-C6 -69°; N4-C5-C6-N7 105°; C6-N7-O8-H33 -178° | 6.28

**C=CCN(C/C=N\O)[C@@H](C)[C@@](CO)(c1ccc(N)cc1)[C@@H](S)NO**

1: C1-C2-C3-N4 139°; C2-C3-N4-C5 83°; C3-N4-C5-C6 -70°; N4-C5-C6-N7 -76°; C6-N7-O8-H33 -178°; hydrogen bond N23-H···O13 2.22 Å | 0.00
2: C1-C2-C3-N4 -101°; C2-C3-N4-C5 -49°; C3-N4-C5-C6 -51°; N4-C5-C6-N7 173°; C6-N7-O8-H33 180°; hydrogen bond O13-H···N4 1.90 Å | 2.40
3: C1-C2-C3-N4 110°; C2-C3-N4-C5 -163°; C3-N4-C5-C6 65°; N4-C5-C6-N7 24°; C6-N7-O8-H33 175°; hydrogen bond O13-H···N4 2.04 Å; hydrogen bond O13-H···O8 2.03 Å; hydrogen bond N23-H···O13 1.97 Å | 3.96
4: C1-C2-C3-N4 26°; C2-C3-N4-C5 86°; C3-N4-C5-C6 -63°; N4-C5-C6-N7 131°; C6-N7-O8-H33 -179°; hydrogen bond O13-H···N4 1.79 Å; hydrogen bond N23-H···O13 1.95 Å | 6.53
5: C1-C2-C3-N4 -113°; C2-C3-N4-C5 63°; C3-N4-C5-C6 66°; N4-C5-C6-N7 81°; C6-N7-O8-H33 176°; hydrogen bond O13-H···N4 2.27 Å; hydrogen bond N23-H···O8 2.12 Å | 7.99

**C=CCN(C/C=N\O)[C@@H](C)[C@@](CO)(c1ccc(N)cc1)[C@H](S)NO**

1: C1-C2-C3-N4 115°; C2-C3-N4-C5 -156°; C3-N4-C5-C6 85°; N4-C5-C6-N7 148°; C6-N7-O8-H33 178°; hydrogen bond O13-H···N4 2.02 Å; hydrogen bond O24-H···O8 1.93 Å | 0.00
2: C1-C2-C3-N4 -123°; C2-C3-N4-C5 71°; C3-N4-C5-C6 74°; N4-C5-C6-N7 107°; C6-N7-O8-H33 179°; hydrogen bond N23-H···N4 2.23 Å | 0.01
3: C1-C2-C3-N4 10°; C2-C3-N4-C5 78°; C3-N4-C5-C6 71°; N4-C5-C6-N7 -104°; C6-N7-O8-H33 -178° | 0.71
4: C1-C2-C3-N4 115°; C2-C3-N4-C5 -88°; C3-N4-C5-C6 -64°; N4-C5-C6-N7 108°; C6-N7-O8-H33 178°; hydrogen bond O13-H···N4 1.95 Å | 2.19
5: C1-C2-C3-N4 -116°; C2-C3-N4-C5 171°; C3-N4-C5-C6 -164°; N4-C5-C6-N7 -130°; C6-N7-O8-H33 178°; hydrogen bond N23-H···O13 2.08 Å | 6.69

**C[Si](C)(CNC(=O)Nc1nccnn1)c1cccc(C(=O)O)c1**

1: C1-Si2-C4-N5 -158°; Si2-C4-N5-C6 100°; C4-N5-C6-O7 22°; N5-C6-N8-C9 28°; C6-N8-C9-N10 153°; hydrogen bond N5-H···N14 1.92 Å | 0.00
2: C1-Si2-C4-N5 -162°; Si2-C4-N5-C6 91°; C4-N5-C6-O7 17°; N5-C6-N8-C9 19°; C6-N8-C9-N10 -17°; hydrogen bond N5-H···N10 1.97 Å | 0.37
3: C1-Si2-C4-N5 175°; Si2-C4-N5-C6 154°; C4-N5-C6-O7 0°; N5-C6-N8-C9 4°; C6-N8-C9-N10 176°; hydrogen bond N5-H···N14 1.94 Å | 1.70
4: C1-Si2-C4-N5 -63°; Si2-C4-N5-C6 94°; C4-N5-C6-O7 5°; N5-C6-N8-C9 5°; C6-N8-C9-N10 177°; hydrogen bond N5-H···N14 1.93 Å | 2.76
5: C1-Si2-C4-N5 -60°; Si2-C4-N5-C6 -116°; C4-N5-C6-O7 -5°; N5-C6-N8-C9 -4°; C6-N8-C9-N10 3°; hydrogen bond N5-H···N10 1.95 Å | 3.04

**CC#CC[C@@H](N=O)c1cccs1**

1: C3-C4-C5-N6 64°; C4-C5-N6-O7 -124°; C4-C5-C8-C9 133° | 0.00
2: C3-C4-C5-N6 175°; C4-C5-N6-O7 10°; C4-C5-C8-C9 132° | 0.58
3: C3-C4-C5-N6 175°; C4-C5-N6-O7 10°; C4-C5-C8-C9 132° | 0.59
4: C3-C4-C5-N6 173°; C4-C5-N6-O7 12°; C4-C5-C8-C9 -65° | 0.71
5: C3-C4-C5-N6 65°; C4-C5-N6-O7 21°; C4-C5-C8-C9 136° | 0.83

**CC(=O)OCNC(=O)CC(N)=O**

1: C1-C2-O4-C5 -180°; C2-O4-C5-N6 69°; O4-C5-N6-C7 92°; C5-N6-C7-O8 4°; N6-C7-C9-C10 131°; hydrogen bond N11-H···O8 2.01 Å | 0.00
2: C1-C2-O4-C5 -179°; C2-O4-C5-N6 73°; O4-C5-N6-C7 89°; C5-N6-C7-O8 5°; N6-C7-C9-C10 45°; hydrogen bond N6-H···O12 2.03 Å | 1.07
3: C1-C2-O4-C5 -179°; C2-O4-C5-N6 73°; O4-C5-N6-C7 91°; C5-N6-C7-O8 6°; N6-C7-C9-C10 44°; hydrogen bond N6-H···O12 2.02 Å | 1.09
4: C1-C2-O4-C5 178°; C2-O4-C5-N6 -177°; O4-C5-N6-C7 85°; C5-N6-C7-O8 6°; N6-C7-C9-C10 128°; hydrogen bond N11-H···O8 2.03 Å | 2.82
5: C1-C2-O4-C5 177°; C2-O4-C5-N6 -176°; O4-C5-N6-C7 85°; C5-N6-C7-O8 6°; N6-C7-C9-C10 -130°; hydrogen bond N11-H···O8 2.01 Å | 2.83